Heats of reaction (computed, isolated molecules, 298.15 K, ±3 kJ/mol):

reaction: reaction enthalpy (kJ/mol)
CS(=O)(=O)c1nc(OCCl)c[nH]1 + Cl -> COc1c[nH]c(S(C)(=O)=O)n1 + ClCl: 126.1
COc1nc(S(C)(=O)=O)[nH]c1Cl + Cl -> COc1c[nH]c(S(C)(=O)=O)n1 + ClCl: 102.3
O=[N+]([O-])c1nc(OCCl)c[nH]1 + Cl -> COc1c[nH]c([N+](=O)[O-])n1 + ClCl: 122.7
COc1nc([N+](=O)[O-])[nH]c1Cl + Cl -> COc1c[nH]c([N+](=O)[O-])n1 + ClCl: 101.5
COc1nc[nH]c1Cl + Cl -> COc1c[nH]cn1 + ClCl: 105.3
COc1c[nH]c([N+](=O)[O-])n1 + O -> COc1c[nH]cn1 + O[N+](=O)[O-]: 115.5
COc1nc(Br)c(Cl)[nH]1 + Cl -> COc1nc(Br)c[nH]1 + ClCl: 105.8
ClCOc1nc(Br)c[nH]1 + Cl -> COc1nc(Br)c[nH]1 + ClCl: 119.0
COc1nc(C(F)(F)F)c(Cl)[nH]1 + Cl -> COc1nc(C(F)(F)F)c[nH]1 + ClCl: 95.0
COc1nc(C)c[nH]1 + FC(F)F -> COc1nc(C(F)(F)F)c[nH]1 + C: -19.4
Cc1c[nH]c(OCCl)n1 + Cl -> COc1nc(C)c[nH]1 + ClCl: 121.8
COc1nc(C)c(Cl)[nH]1 + Cl -> COc1nc(C)c[nH]1 + ClCl: 111.6
ClCOc1nc(Cc2ccccc2)c[nH]1 + Cl -> COc1nc(Cc2ccccc2)c[nH]1 + ClCl: 117.9
COc1nc(C)c[nH]1 + Cc1ccccc1 -> COc1nc(Cc2ccccc2)c[nH]1 + C: -12.8
COc1nc(O)c(Cl)[nH]1 + Cl -> COc1nc(O)c[nH]1 + ClCl: 104.2
COc1nc(O)c([N+](=O)[O-])[nH]1 + O -> COc1nc(O)c[nH]1 + O[N+](=O)[O-]: 143.9
COc1nc(S(C)(=O)=O)c(Cl)[nH]1 + Cl -> COc1nc(S(C)(=O)=O)c[nH]1 + ClCl: 96.4
COc1nc(S(C)(=O)=O)c([N+](=O)[O-])[nH]1 + O -> COc1nc(S(C)(=O)=O)c[nH]1 + O[N+](=O)[O-]: 86.3
Sc1c[nH]c(OCCl)n1 + Cl -> COc1nc(S)c[nH]1 + ClCl: 120.0
COc1nc(S)c([N+](=O)[O-])[nH]1 + O -> COc1nc(S)c[nH]1 + O[N+](=O)[O-]: 131.7
O=[N+]([O-])c1c[nH]c(OCCl)n1 + Cl -> COc1nc([N+](=O)[O-])c[nH]1 + ClCl: 116.1
COc1nc(N)c[nH]1 + 2 O -> COc1nc([N+](=O)[O-])c[nH]1 + 3 [H][H]: 459.2
COc1nc([N+](=O)[O-])c[nH]1 + O -> COc1ncc[nH]1 + O[N+](=O)[O-]: 121.4
COc1ncc([N+](=O)[O-])[nH]1 + O -> COc1ncc[nH]1 + O[N+](=O)[O-]: 122.8